## Calculated geometry (isolated molecules, Å, at the energy minimum)

### CN[C@@](O)(c1nnc(NCB(O)O)s1)C(F)F, C6H11BF2N4O3S

28
C6H11BF2N4O3S
O 4.773 -0.061 1.724
H 4.101 2.070 3.974
H -3.047 1.185 -0.544
H -2.787 0.276 -3.737
O 4.675 1.488 3.476
H 2.331 1.993 1.784
F -1.589 1.678 -2.995
H -3.216 -3.239 -0.781
B 4.047 0.803 2.482
F -0.875 -0.280 -3.623
N -1.148 0.953 0.190
C -1.926 0.374 -3.076
H -2.242 -2.141 0.189
H -3.191 -1.711 -2.548
C -3.016 -2.191 -0.575
N -0.007 1.031 0.946
H 5.697 -0.095 1.985
C 0.883 0.156 0.551
O -3.365 0.577 -1.227
H -3.919 -1.718 -0.186
N 2.087 0.006 1.152
H 2.808 -0.486 0.654
C 2.518 0.974 2.143
C -2.255 -0.164 -1.676
N -2.525 -1.567 -1.801
H 1.905 0.871 3.043
S 0.381 -0.837 -0.788
C -1.097 0.056 -0.736

Rotational constants (GHz): 0.951, 0.178, 0.175

### CN/C(O)=C(/Br)c1ccc(OCOC)c(NC)n1, C11H16BrN3O3

34
C11H16BrN3O3
Br -2.207 -3.596 1.404
H 0.956 2.454 -0.880
H -1.254 -2.777 -0.939
C 0.530 2.583 1.186
H -1.889 0.135 5.228
H 2.988 0.642 -4.891
C -1.475 -1.856 1.646
C -0.848 -1.793 -0.774
C -1.590 -1.335 2.909
H -2.401 -2.881 3.612
O 1.316 -0.454 -4.343
H 0.895 1.549 -4.463
H -0.692 0.377 2.518
H -0.709 1.324 4.674
C 0.600 0.653 -3.913
O -2.127 -2.015 3.940
H 0.990 2.040 2.011
H -0.537 2.689 1.399
N -0.352 0.027 0.695
H 3.174 -1.122 -4.762
H -0.453 0.421 -4.070
H -0.221 -1.548 -2.818
H 0.982 3.570 1.133
H -0.185 -0.314 5.104
C -0.983 0.273 4.644
C 0.252 0.157 -1.620
C -0.271 -1.096 -1.839
N 0.775 1.901 -0.063
C 2.719 -0.246 -4.312
H 3.077 -0.130 -3.290
C 0.206 0.681 -0.312
C -0.883 -1.207 0.488
O 0.827 0.981 -2.560
N -1.209 -0.086 3.259

Rotational constants (GHz): 0.485, 0.180, 0.135